Calculated positions (Å) and forces (eV/Å, ±0.009), one bond to hydrogen stretched or pressed. Atoms in the order of the SMILES, hydrogens last

| molecule | bond | relaxed length (Å) | length (Å) | force on H, away from its neighbour (eV/Å) | energy above the relaxed shape (eV) |
| --- | --- | --- | --- | --- | --- |
| N#C[C@H](CCN)c1ccco1 | C9–H20 | 1.08 | 1.29 | -4.38 | 0.57 |

N#C[C@H](CCN)c1ccco1

| atom | x (Å) | y (Å) | z (Å) | Fx (eV/Å) | Fy (eV/Å) | Fz (eV/Å) |
| --- | --- | --- | --- | --- | --- | --- |
| N1 | 0.54 | 2.74 | 1.33 | 0.01 | 0.03 | 0.01 |
| C2 | 0.18 | 1.76 | 0.84 | -0.01 | -0.04 | -0.02 |
| C3 | -0.24 | 0.49 | 0.24 | 0.00 | 0.02 | 0.01 |
| C4 | 0.39 | -0.69 | 1.00 | 0.00 | -0.04 | -0.02 |
| C5 | -0.12 | -0.80 | 2.43 | -0.01 | -0.01 | 0.00 |
| N6 | -1.57 | -1.01 | 2.43 | 0.02 | 0.02 | -0.01 |
| C7 | 0.11 | 0.48 | -1.21 | 0.02 | 0.00 | -0.05 |
| C8 | 0.81 | 1.31 | -2.01 | 0.06 | 0.09 | -0.03 |
| C9 | 0.79 | 0.71 | -3.32 | 1.75 | 1.46 | -3.37 |
| C10 | 0.08 | -0.43 | -3.20 | 0.01 | -0.06 | -0.20 |
| O11 | -0.35 | -0.59 | -1.91 | 0.02 | 0.03 | 0.00 |
| H12 | -1.33 | 0.41 | 0.36 | 0.00 | 0.00 | 0.00 |
| H13 | 0.14 | -1.60 | 0.45 | 0.00 | 0.01 | 0.01 |
| H14 | 1.47 | -0.59 | 0.99 | 0.00 | 0.00 | 0.00 |
| H15 | 0.08 | 0.14 | 2.95 | 0.00 | 0.02 | 0.01 |
| H16 | 0.44 | -1.58 | 2.94 | 0.00 | 0.00 | 0.00 |
| H17 | -1.78 | -1.96 | 2.15 | 0.00 | -0.02 | 0.00 |
| H18 | -1.95 | -0.89 | 3.36 | -0.01 | 0.00 | 0.01 |
| H19 | 1.28 | 2.23 | -1.72 | 0.01 | 0.00 | 0.00 |
| H20 | 1.34 | 1.16 | -4.40 | -1.87 | -1.54 | 3.65 |
| H21 | -0.21 | -1.20 | -3.89 | 0.00 | 0.00 | 0.00 |